Bond dissociation enthalpies (calculated, gas phase, 298.15 K, ±2 kJ/mol)

**CN(C)CCS(C)=O**

bond: radicals formed, bond dissociation enthalpy (kJ/mol)
C-N: [CH3] + C[N]CCS(C)=O, 326
C-N: C[N]C + [CH2]CS(C)=O, 326
C-C: [CH2]N(C)C + [CH2]S(C)=O, 341
C-S: [CH2]CN(C)C + C[S]=O, 226
C-S: CN(C)CC[S]=O + [CH3], 227
C-H: [CH2]N(C)CCS(C)=O + [H], 388
C-H: CN(C)[CH]CS(C)=O + [H], 370
C-H: CN(C)C[CH]S(C)=O + [H], 414
C-H: [CH2]S(=O)CCN(C)C + [H], 423

**COC(C)=NCC(C)=O**

C-O: [CH3] + CC(=O)CN=C(C)[O], 299
C-O: C[O] + C[C]=NCC(C)=O, 406
C-C: CO[C]=NCC(C)=O + [CH3], 401
C-N: COC(C)=[N] + [CH2]C(C)=O, 310
C-C: [CH2]N=C(C)OC + C[C]=O, 303
C-C: COC(C)=NC[C]=O + [CH3], 353
C-H: [CH2]OC(C)=NCC(C)=O + [H], 415
C-H: [CH2]C(=NCC(C)=O)OC + [H], 401
C-H: COC(C)=N[CH]C(C)=O + [H], 341
C-H: [CH2]C(=O)CN=C(C)OC + [H], 400

**COC1CSCN1**

C-O: [CH3] + [O]C1CSCN1, 359
C-O: C[O] + [CH]1CSCN1, 358
C-H: [CH2]OC1CSCN1 + [H], 406
C-H: CO[C]1CSCN1 + [H], 402
C-H: COC1[CH]SCN1 + [H], 382
C-H: COC1CS[CH]N1 + [H], 382
N-H: COC1CSC[N]1 + [H], 404

**CC(CO)CC(F)(F)F**

C-C: [CH3] + OC[CH]CC(F)(F)F, 373
C-C: C[CH]CC(F)(F)F + [CH2]O, 356
C-O: [CH2]C(C)CC(F)(F)F + [OH], 398
C-C: C[CH]CO + [CH2]C(F)(F)F, 383
C-C: [CH2]C(C)CO + F[C](F)F, 423
C-F: CC(CO)C[C](F)F + [F], 532
C-H: [CH2]C(CO)CC(F)(F)F + [H], 427
C-H: C[C](CO)CC(F)(F)F + [H], 406
C-H: CC([CH]O)CC(F)(F)F + [H], 400
O-H: CC(C[O])CC(F)(F)F + [H], 440
C-H: CC([CH]C(F)(F)F)CO + [H], 425

**OCCSCC(F)(F)F**

C-O: [OH] + [CH2]CSCC(F)(F)F, 392
C-C: [CH2]O + [CH2]SCC(F)(F)F, 339
C-S: [CH2]CO + FC(F)(F)C[S], 316
C-S: OCC[S] + [CH2]C(F)(F)F, 309
C-C: [CH2]SCCO + F[C](F)F, 379
C-F: OCCSC[C](F)F + [F], 527
O-H: [O]CCSCC(F)(F)F + [H], 442
C-H: O[CH]CSCC(F)(F)F + [H], 387
C-H: OC[CH]SCC(F)(F)F + [H], 398
C-H: OCCS[CH]C(F)(F)F + [H], 394

**CNC1CCCCC1C**

C-N: [CH3] + CC1CCCCC1[NH], 335
C-N: C[NH] + CC1[CH]CCCC1, 343
C-C: CNC1[CH]CCCC1 + [CH3], 371
C-H: [CH2]NC1CCCCC1C + [H], 386
N-H: C[N]C1CCCCC1C + [H], 389
C-H: CN[C]1CCCCC1C + [H], 384
C-H: CNC1[CH]CCCC1C + [H], 413
C-H: CNC1C[CH]CCC1C + [H], 413
C-H: CNC1CC[CH]CC1C + [H], 414
C-H: CNC1CCC[CH]C1C + [H], 414
C-H: CNC1CCCC[C]1C + [H], 407
C-H: [CH2]C1CCCCC1NC + [H], 421

**CC(CCl)C1CC1**

C-C: [CH3] + ClC[CH]C1CC1, 359
C-C: C[CH]C1CC1 + [CH2]Cl, 361
C-Cl: [CH2]C(C)C1CC1 + [Cl], 358
C-C: C[CH]CCl + [CH]1CC1, 404
C-H: [CH2]C(CCl)C1CC1 + [H], 427
C-H: C[C](CCl)C1CC1 + [H], 392
C-H: CC([CH]Cl)C1CC1 + [H], 411
C-H: CC(CCl)[C]1CC1 + [H], 446
C-H: CC(CCl)C1[CH]C1 + [H], 456